# Computed enthalpies of isomers (isolated molecules, 298.15 K)

## C11H13NO2S (±1 kJ/mol)

isomer: enthalpy above the lowest of these (kJ/mol)
CS(=O)(=O)/C=C(/c1ccncc1)C1CC1: 0
CS(=O)(=O)/C=C(\c1ccncc1)C1CC1: 3

## C10H10F3NO (±1 kJ/mol)

O/N=C(/Cc1ccccc1)CC(F)(F)F: 0
O/N=C(\Cc1ccccc1)CC(F)(F)F: 0

## C17H19N3OS (±1.3 kJ/mol)

CO[C@@]1(/C=C/c2ccccc2)CCC[C@@H]1Sc1cnncn1: 0
CO[C@@]1(/C=C/c2ccccc2)CCC[C@H]1Sc1cnncn1: 2
CO[C@@]1(/C=C\c2ccccc2)CCC[C@@H]1Sc1cnncn1: 17
CO[C@@]1(/C=C\c2ccccc2)CCC[C@H]1Sc1cnncn1: 18

## C4H4N2 (±1.2 kJ/mol)

N#C/C=C\C=N: 0
N#CC[C@@H]1C=N1: 109

## C13H18 (±2 kJ/mol)

Cc1ccc([C@@H]2CC[C@H](C)C2)cc1: 0
CC[C@@H]1CC[C@H](c2ccccc2)C1: 10
C/C=C/c1cccc(C(C)(C)C)c1: 42
C=C(C)CCCc1ccc(C)cc1: 52
CC(C)/C=C/CCc1ccccc1: 61
CCC/C=C/CCc1ccccc1: 66
CC(C)(C)[C@@H]1C[C@H]1c1ccccc1: 78
CCc1cc(CC)cc(C2CC2)c1: 82
CC(C)[C@@H]1C[C@H]1Cc1ccccc1: 84
CCc1cccc(CCC2CC2)c1: 92
CC#C[C@H]1C=C[C@@H](C(C)(C)C)C=C1: 249
CC#C[C@@H]1C=CCC[C@@H]1C1CCC1: 282

## C9H17NS (±0.9 kJ/mol)

CS[C@@H]1CCC=C[C@H]1N(C)C: 0
CS[C@@H]1CCC=C[C@@H]1N(C)C: 9

## C5H10O2 (±0.7 kJ/mol)

O[C@@H]1CCC[C@@H]1O: 0
O[C@@H]1CCC[C@H]1O: 4

## C12H13NO3 (±1.1 kJ/mol)

CC(=O)O/C=N\C(=O)Cc1ccc(C)cc1: 0
CC(=O)O/C=N/C(=O)Cc1ccc(C)cc1: 7